One bond to hydrogen stretched or pressed: computed positions (Å) and forces (eV/Å, ±0.009); atoms in the order of the SMILES, hydrogens last

| molecule | bond | relaxed length (Å) | length (Å) | force on H, away from its neighbour (eV/Å) | energy above the relaxed shape (eV) |
| --- | --- | --- | --- | --- | --- |
| NCNC(=O)CB(O)O | C6–H16 | 1.09 | 0.96 | 6.26 | 0.36 |
| C[S@](=O)[C@](C)(N)O | N6–H14 | 1.01 | 1.22 | -4.74 | 0.59 |

**NCNC(=O)CB(O)O**

Positions:
N1 3.07 -0.69 0.32
C2 2.16 -0.85 -0.78
N3 0.75 -1.00 -0.42
C4 0.05 0.04 0.09
O5 0.59 1.14 0.23
C6 -1.38 -0.20 0.46
B7 -2.33 1.02 0.11
O8 -1.86 2.28 -0.01
O9 -3.66 0.76 -0.03
H10 3.02 -1.46 0.96
H11 2.85 0.16 0.82
H12 2.24 0.02 -1.42
H13 2.43 -1.74 -1.35
H14 0.30 -1.89 -0.47
H15 -1.76 -1.14 0.05
H16 -1.40 -0.29 1.42
H17 -0.90 2.27 0.11
H18 -4.15 1.57 -0.21

Forces:
N1 0.00 0.00 0.01
C2 0.02 -0.01 -0.02
N3 0.03 0.02 0.02
C4 -0.03 0.04 -0.12
O5 -0.01 -0.03 0.01
C6 0.15 0.54 -5.91
B7 0.01 0.03 -0.14
O8 0.00 -0.01 0.03
O9 -0.01 0.01 0.00
H10 0.00 0.00 0.00
H11 0.00 0.00 0.00
H12 0.00 0.00 0.00
H13 0.00 0.00 0.00
H14 -0.01 -0.01 -0.01
H15 0.00 0.02 -0.11
H16 -0.14 -0.59 6.23
H17 0.00 -0.01 -0.01
H18 0.00 -0.01 0.01

**C[S@](=O)[C@](C)(N)O**

Positions:
C1 0.87 -0.36 -1.86
S2 -0.28 0.81 -1.14
O3 0.50 2.08 -0.96
C4 -0.27 0.16 0.60
C5 -0.65 -1.29 0.70
N6 -1.26 0.99 1.24
O7 1.03 0.33 1.08
H8 1.15 0.05 -2.82
H9 0.37 -1.32 -1.99
H10 1.74 -0.45 -1.21
H11 -0.79 -1.55 1.75
H12 -1.58 -1.48 0.17
H13 0.14 -1.92 0.30
H14 -1.28 0.74 2.43
H15 -1.01 1.97 1.14
H16 1.31 1.21 0.77

Forces:
C1 0.01 -0.04 -0.02
S2 -0.04 0.08 0.00
O3 -0.01 -0.01 -0.01
C4 0.07 -0.09 0.35
C5 0.00 0.03 -0.04
N6 -0.40 -1.06 4.11
O7 0.02 -0.03 -0.05
H8 -0.01 0.00 0.02
H9 0.00 0.02 0.00
H10 0.01 0.00 0.01
H11 0.00 0.01 0.01
H12 0.00 -0.01 0.00
H13 0.01 -0.02 -0.01
H14 0.28 1.05 -4.62
H15 0.07 0.04 0.24
H16 0.00 0.01 0.01